## Bonds broken and formed (computed, isolated molecules, 298.15 K, bond dissociation enthalpies in kJ/mol, machine-learned potential, ±2 kJ/mol)

CC(=O)CC(N)C(=O)NCCF + water, O -> NC(O)C(=O)NCCF + acetone, CC(C)=O; broken C-C in CC(=O)CC(N)C(=O)NCCF 294, O-H in water, O 496; formed C-O in NC(O)C(=O)NCCF 358, C-H in acetone, CC(C)=O 403; ΔH 790 - 761 = 29 kJ/mol